Calculated enthalpies of isomers (gas phase, 298.15 K)

**C13H20N2 (±0.2 kcal/mol)**

isomer: ΔH relative to the lowest isomer listed (kcal/mol)
- N#C/C=C\[C@@H]1CN[C@H]2CCCCC[C@@H]2C1: 0.0
- N#C/C=C/[C@@H]1CN[C@H]2CCCCC[C@@H]2C1: 0.5
- N#C/C=C\[C@@H]1CN[C@@H]2CCCCC[C@H]2C1: 1.9
- N#C/C=C/[C@@H]1CN[C@@H]2CCCCC[C@@H]2C1: 4.0

**C7H13NO3S3 (±0.2 kcal/mol)**

- CC(=O)N[C@@H]1SC[C@H](S)[C@H]1S(C)(=O)=O: 0.0
- CC(=O)N[C@@H]1SC[C@H](S)[C@@H]1S(C)(=O)=O: 0.3
- CC(=O)N[C@@H]1SC[C@@H](S)[C@H]1S(C)(=O)=O: 1.4
- CC(=O)N[C@@H]1SC[C@@H](S)[C@@H]1S(C)(=O)=O: 1.7

**C7H10F2N2OS (±0.6 kcal/mol)**

- CC(C)(C)[C@@H](F)Oc1nnc(F)s1: 0.0
- COc1cc(C(C)(F)F)sc1NN: 14.5

**C16H26OSi (±0.3 kcal/mol)**

- COc1ccc([C@H]2CC[C@H]([Si](C)(C)C)CC2)cc1: 0.0
- COc1ccc([C@H]2CC[C@@H]([Si](C)(C)C)CC2)cc1: 2.1

**C15H15NO (±0.7 kcal/mol)**

- CCc1ccc(C(N)=O)cc1-c1ccccc1: 0.0
- O=C(Cc1ccccc1)NCc1ccccc1: 8.3
- Cc1cccc(N(C)C(=O)c2ccccc2)c1: 13.6
- CCc1cnccc1CC(=O)c1ccccc1: 21.1
- NCc1ccc(C=O)cc1Cc1ccccc1: 22.8
- Cc1ccc([C@@H](O)/C=C/c2ccncc2)cc1: 34.6
- C=C/C=C(/C(=O)C(C)C)c1ccc(C#N)cc1: 44.9
- Cc1ccc([C@@H]2N[C@H]2Oc2ccccc2)cc1: 48.4

**C15H14FN (±0.3 kcal/mol)**

- Nc1ccc(-c2cccc(/C=C/CF)c2)cc1: 0.0
- Nc1ccc(-c2cccc(/C=C\CF)c2)cc1: 1.5